Bond dissociation enthalpy by substituent, calculated (gas phase, 298.15 K, ±2 kJ/mol)

substituent	molecule	product	bond dissociation enthalpy (kJ/mol)
cyclopropyl	Cc1ccc2ccc(C3CC3)nc2c1	Cc1c[c]c2ccc(C3CC3)nc2c1 + [H]	471.0
chloro	Cc1ccc2ccc(Cl)nc2c1	Cc1c[c]c2ccc(Cl)nc2c1 + [H]	472.4
benzyl	Cc1ccc2ccc(Cc3ccccc3)nc2c1	Cc1c[c]c2ccc(Cc3ccccc3)nc2c1 + [H]	471.2
phenyl	Cc1ccc2ccc(-c3ccccc3)nc2c1	Cc1c[c]c2ccc(-c3ccccc3)nc2c1 + [H]	471.3
amino	Cc1ccc2ccc(N)nc2c1	Cc1c[c]c2ccc(N)nc2c1 + [H]	470.6
nitro	Cc1ccc2ccc([N+](=O)[O-])nc2c1	Cc1c[c]c2ccc([N+](=O)[O-])nc2c1 + [H]	473.6
aminomethyl	Cc1ccc2ccc(CN)nc2c1	Cc1c[c]c2ccc(CN)nc2c1 + [H]	471.3
formyl	Cc1ccc2ccc(C=O)nc2c1	Cc1c[c]c2ccc(C=O)nc2c1 + [H]	472.7
trifluoromethyl	Cc1ccc2ccc(C(F)(F)F)nc2c1	Cc1c[c]c2ccc(C(F)(F)F)nc2c1 + [H]	472.9
tert-butyl	Cc1ccc2ccc(C(C)(C)C)nc2c1	Cc1c[c]c2ccc(C(C)(C)C)nc2c1 + [H]	471.1
H	Cc1ccc2cccnc2c1	Cc1c[c]c2cccnc2c1 + [H]	471.5
acetoxy	CC(=O)Oc1ccc2ccc(C)cc2n1	CC(=O)Oc1ccc2[c]cc(C)cc2n1 + [H]	472.2
fluoro	Cc1ccc2ccc(F)nc2c1	Cc1c[c]c2ccc(F)nc2c1 + [H]	472.4
dimethylamino	Cc1ccc2ccc(N(C)C)nc2c1	Cc1c[c]c2ccc(N(C)C)nc2c1 + [H]	470.2
isopropyl	Cc1ccc2ccc(C(C)C)nc2c1	Cc1c[c]c2ccc(C(C)C)nc2c1 + [H]	471.1
ethyl	CCc1ccc2ccc(C)cc2n1	CCc1ccc2[c]cc(C)cc2n1 + [H]	471.1
acetamido	CC(=O)Nc1ccc2ccc(C)cc2n1	CC(=O)Nc1ccc2[c]cc(C)cc2n1 + [H]	472.0
hydroxymethyl	Cc1ccc2ccc(CO)nc2c1	Cc1c[c]c2ccc(CO)nc2c1 + [H]	472.2
ethynyl	C#Cc1ccc2ccc(C)cc2n1	C#Cc1ccc2[c]cc(C)cc2n1 + [H]	471.9
bromo	Cc1ccc2ccc(Br)nc2c1	Cc1c[c]c2ccc(Br)nc2c1 + [H]	472.6
methylthio	CSc1ccc2ccc(C)cc2n1	CSc1ccc2[c]cc(C)cc2n1 + [H]	471.5
cyano	Cc1ccc2ccc(C#N)nc2c1	Cc1c[c]c2ccc(C#N)nc2c1 + [H]	473.4
mercapto	Cc1ccc2ccc(S)nc2c1	Cc1c[c]c2ccc(S)nc2c1 + [H]	471.8
hydroxy	Cc1ccc2ccc(O)nc2c1	Cc1c[c]c2ccc(O)nc2c1 + [H]	471.7
methoxy	COc1ccc2ccc(C)cc2n1	COc1ccc2[c]cc(C)cc2n1 + [H]	471.3
methoxycarbonyl	COC(=O)c1ccc2ccc(C)cc2n1	COC(=O)c1ccc2[c]cc(C)cc2n1 + [H]	472.2
carbamoyl	Cc1ccc2ccc(C(N)=O)nc2c1	Cc1c[c]c2ccc(C(N)=O)nc2c1 + [H]	472.8
methyl	Cc1ccc2ccc(C)nc2c1	Cc1c[c]c2ccc(C)nc2c1 + [H]	470.9
vinyl	C=Cc1ccc2ccc(C)cc2n1	C=Cc1ccc2[c]cc(C)cc2n1 + [H]	471.4
acetyl	CC(=O)c1ccc2ccc(C)cc2n1	CC(=O)c1ccc2[c]cc(C)cc2n1 + [H]	472.5
carboxy	Cc1ccc2ccc(C(=O)O)nc2c1	Cc1c[c]c2ccc(C(=O)O)nc2c1 + [H]	473.8
methylsulfonyl	Cc1ccc2ccc(S(C)(=O)=O)nc2c1	Cc1c[c]c2ccc(S(C)(=O)=O)nc2c1 + [H]	473.5